Geometry and vibrations (calculated, isolated molecules, Å, at the energy minimum):

C[C@@H]1C[C@H]1/C=C/Cc1ccccc1, C13H16

Harmonic vibrations (cm^-1): 12, 25, 45, 96, 147, 169, 217, 261, 284, 325, 343, 366, 410, 436, 492, 577, 607, 629, 710, 763, 785, 787, 833, 855, 858, 903, 913, 924, 936, 966, 986, 991, 1004, 1019, 1050, 1058, 1080, 1092, 1100, 1114, 1128, 1149, 1171, 1196, 1198, 1204, 1227, 1239, 1296, 1328, 1338, 1351, 1357, 1363, 1414, 1446, 1482, 1489, 1498, 1503, 1514, 1532, 1633, 1652, 1717, 3030, 3034, 3082, 3103, 3104, 3122, 3139, 3145, 3153, 3154, 3168, 3170, 3185, 3194, 3207, 3234
Zero-point energy: 6.870 eV
Entropy at 298.15 K (vibrations below 60 cm^-1 counted as 60): 465.7 J/(mol K)
Rotational constants (GHz): 1.678, 0.337, 0.309

29
C[C@@H]1C[C@H]1/C=C/Cc1ccccc1 C13H16
C -0.345 -4.425 0.080
C -0.510 -2.931 0.098
C -1.885 -2.327 0.087
C -1.009 -2.208 -1.130
C -0.399 -0.918 -1.524
C -0.770 0.286 -1.088
C -0.074 1.565 -1.451
C 0.533 2.230 -0.238
C -0.011 3.396 0.294
C 0.540 3.986 1.429
C 1.645 3.413 2.044
C 2.196 2.247 1.521
C 1.641 1.660 0.391
H -1.128 -4.887 -0.522
H -0.410 -4.840 1.086
H 0.618 -4.713 -0.343
H 0.227 -2.381 0.671
H -2.056 -1.442 0.679
H -2.724 -3.005 0.029
H -1.265 -2.861 -1.956
H 0.438 -0.982 -2.215
H -1.606 0.376 -0.403
H -0.782 2.256 -1.913
H 0.705 1.355 -2.187
H -0.871 3.847 -0.184
H 0.105 4.891 1.829
H 2.076 3.870 2.925
H 3.056 1.794 1.995
H 2.064 0.747 -0.008

C[C@@H]1C[C@H]1/C=C\Cc1ccccc1, C13H16

Harmonic vibrations (cm^-1): 16, 21, 43, 106, 142, 192, 221, 247, 277, 351, 375, 409, 411, 476, 484, 568, 606, 628, 709, 740, 752, 800, 842, 847, 858, 890, 902, 922, 938, 979, 987, 991, 1003, 1018, 1034, 1050, 1054, 1071, 1099, 1106, 1132, 1162, 1172, 1199, 1205, 1218, 1222, 1246, 1288, 1304, 1324, 1340, 1367, 1404, 1429, 1462, 1485, 1493, 1497, 1501, 1513, 1532, 1632, 1652, 1708, 3030, 3045, 3086, 3104, 3105, 3132, 3137, 3154, 3164, 3169, 3170, 3172, 3184, 3193, 3206, 3229
Zero-point energy: 6.877 eV
Entropy at 298.15 K (vibrations below 60 cm^-1 counted as 60): 462.0 J/(mol K)
Rotational constants (GHz): 1.591, 0.398, 0.337

29
C[C@@H]1C[C@H]1/C=C\Cc1ccccc1 C13H16
C -1.106 2.227 -2.503
C -0.870 2.647 -1.079
C 0.296 3.521 -0.742
C 0.303 2.066 -0.323
C 0.136 1.733 1.101
C 0.633 0.668 1.738
C 1.472 -0.415 1.124
C 0.681 -1.675 0.848
C -0.487 -1.620 0.084
C -1.205 -2.774 -0.198
C -0.771 -4.005 0.286
C 0.386 -4.070 1.053
C 1.106 -2.911 1.329
H -1.672 2.981 -3.050
H -0.155 2.085 -3.019
H -1.657 1.287 -2.553
H -1.761 2.803 -0.484
H 0.956 3.809 -1.549
H 0.183 4.255 0.042
H 0.939 1.414 -0.906
H -0.476 2.427 1.669
H 0.386 0.539 2.785
H 1.919 -0.064 0.194
H 2.298 -0.660 1.794
H -0.836 -0.662 -0.281
H -2.106 -2.715 -0.793
H -1.331 -4.903 0.069
H 0.729 -5.020 1.438
H 2.008 -2.967 1.926